# Conformers (calculated, gas phase, atoms numbered as in the SMILES, hydrogens last, machine-learned potential, ±0.1 kcal/mol)

## NS(=O)(=O)[C@H]1CCC[C@H]2CCC[C@@H]21

conformer,shape,relative energy (kcal/mol)
1,H14-N1-S2-O3 -126°; N1-S2-C5-C6 56°; S2 on C5 equatorial; C10 on C9 equatorial; C12 on C13 equatorial,0.00
2,H14-N1-S2-O3 -126°; N1-S2-C5-C6 -68°; S2 on C5 equatorial; C10 on C9 equatorial; C12 on C13 equatorial,0.20
3,H14-N1-S2-O3 125°; N1-S2-C5-C6 63°,5.04
4,H14-N1-S2-O3 3°; N1-S2-C5-C6 -60°,5.51

## NS(=O)(=O)[C@H]1CCC[C@@H]2CCC[C@H]21

conformer,shape,relative energy (kcal/mol)
1,H14-N1-S2-O3 127°; N1-S2-C5-C6 160°; S2 on C5 axial; C10 on C9 equatorial; C12 on C13 equatorial,0.00
2,H14-N1-S2-O3 131°; N1-S2-C5-C6 53°; S2 on C5 axial; C10 on C9 equatorial; C12 on C13 equatorial,0.06
3,H14-N1-S2-O3 128°; N1-S2-C5-C6 -76°; S2 on C5 axial; C10 on C9 equatorial; C12 on C13 equatorial,1.86
4,H14-N1-S2-O3 133°; N1-S2-C5-C6 53°,3.95
5,H14-N1-S2-O3 -4°; N1-S2-C5-C6 168°,4.25